# Tautomeric equilibria (calculated, isolated molecules, 298.15 K, from a machine-learned potential, ±0.6 kcal/mol)

tautomer A	tautomer B	ΔH (A to B) (kcal/mol)	ΔG (A to B) (kcal/mol)
C=C(O)c1cccc2ccc(CN)cc12	CC(=O)c1cccc2ccc(CN)cc12	-11.4	-11.4
C=C(O)c1cccc2ccc(CO)cc12	CC(=O)c1cccc2ccc(CO)cc12	-11.5	-11.5
C=C(O)c1cccc2ccc(N(C)C)cc12	CC(=O)c1cccc2ccc(N(C)C)cc12	-11.6	-11.6
C=C(O)c1cccc2ccc(N)cc12	CC(=O)c1cccc2ccc(N)cc12	-11.6	-11.6
C=C(O)C1C=CC=C2C=CC(=N)C=C21	CC(=O)c1cccc2ccc(N)cc12	-50.3	-50.1
CC(=O)C1C=CC=C2C=CC(=N)C=C21	CC(=O)c1cccc2ccc(N)cc12	-37.4	-36.7
CC(O)=c1cccc2c1=CC(=N)C=C2	CC(=O)c1cccc2ccc(N)cc12	-37.9	-37.8
C=C(O)c1cccc2ccc(O)cc12	CC(=O)c1cccc2ccc(O)cc12	-12.0	-11.9
CC(=O)C1C=CC=C2C=CC(=O)C=C21	CC(=O)c1cccc2ccc(O)cc12	-30.7	-29.7
CC(O)=c1cccc2c1=CC(=O)C=C2	CC(=O)c1cccc2ccc(O)cc12	-29.5	-29.1
CC(=O)c1cccc2c1CC(=O)C=C2	CC(=O)c1cccc2ccc(O)cc12	-9.9	-9.3
CC(=O)C1C=CC=C2C=CC(=S)C=C21	CC(=O)c1cccc2ccc(S)cc12	-32.1	-31.8
C=C(O)c1cccc2c1CC(=S)C=C2	CC(=O)c1cccc2ccc(S)cc12	-26.8	-27.0
CC(O)=c1cccc2c1=CC(=S)C=C2	CC(=O)c1cccc2ccc(S)cc12	-30.3	-30.7
C=C(O)C1C=CC=C2C=CC(=S)C=C21	CC(=O)c1cccc2ccc(S)cc12	-44.6	-44.7
C=C(O)c1cccc2ccc([N+](=O)[O-])cc12	CC(=O)c1cccc2ccc([N+](=O)[O-])cc12	-10.5	-10.7
CC(C)(C)c1cccc2ccc(C(=N)O)cc12	CC(C)(C)c1cccc2ccc(C(N)=O)cc12	-11.8	-12.1